# Conformers (calculated, isolated molecules, atoms numbered as in the SMILES, hydrogens last, machine-learned potential, ±0.4 kJ/mol)

## C=C[C@H](CO)[C@@H]1Cc2ncnc(C)c2S[C@@H]1OCC

conformer	shape	ΔE (kJ/mol)
1	C1-C2-C3-C4 -105°; C2-C3-C4-O5 59°; C3-C4-O5-H26 -47°; C2-C3-C6-C7 -66°; S15-C16-O17-C18 69°	0.0
2	C1-C2-C3-C4 8°; C2-C3-C4-O5 -63°; C3-C4-O5-H26 -53°; C2-C3-C6-C7 -177°; S15-C16-O17-C18 72°; hydrogen bond O5-H···O17 1.82 Å	0.9
3	C1-C2-C3-C4 -135°; C2-C3-C4-O5 -58°; C3-C4-O5-H26 -58°; C2-C3-C6-C7 178°; S15-C16-O17-C18 71°; hydrogen bond O5-H···O17 1.84 Å	1.1
4	C1-C2-C3-C4 -110°; C2-C3-C4-O5 -70°; C3-C4-O5-H26 74°; C2-C3-C6-C7 -71°; S15-C16-O17-C18 69°	2.0
5	C1-C2-C3-C4 -112°; C2-C3-C4-O5 -70°; C3-C4-O5-H26 75°; C2-C3-C6-C7 -71°; S15-C16-O17-C18 63°	9.1

## CO[C@H](N)CBr

conformer	shape	ΔE (kJ/mol)
1	C1-O2-C3-N4 -66°; O2-C3-N4-H11 65°; O2-C3-C5-Br6 68°	0.0
2	C1-O2-C3-N4 -173°; O2-C3-N4-H11 -63°; O2-C3-C5-Br6 58°	0.0
3	C1-O2-C3-N4 -67°; O2-C3-N4-H11 169°; O2-C3-C5-Br6 -177°	0.3
4	C1-O2-C3-N4 -76°; O2-C3-N4-H11 -48°; O2-C3-C5-Br6 -65°	2.5
5	C1-O2-C3-N4 -156°; O2-C3-N4-H11 -57°; O2-C3-C5-Br6 -167°	6.0

14
CO[C@H](N)CBr conformer 1, 0.0 kJ/mol
C 0.212 1.109 -1.588
O 0.772 0.368 -0.529
C -0.170 -0.458 0.133
N -1.216 0.215 0.844
C 0.621 -1.355 1.058
Br 1.438 -0.364 2.517
H -0.303 0.455 -2.300
H -0.491 1.866 -1.230
H 1.032 1.610 -2.094
H -0.648 -1.106 -0.614
H -1.825 0.729 0.226
H -0.830 0.848 1.532
H -0.029 -2.088 1.520
H 1.436 -1.829 0.524

14
CO[C@H](N)CBr conformer 2, 0.0 kJ/mol
C -1.753 0.481 -0.434
O -0.829 0.344 0.625
C 0.263 -0.510 0.330
N 1.058 -0.713 1.497
C 1.123 -0.003 -0.815
Br 1.840 1.765 -0.453
H -2.022 -0.493 -0.853
H -1.365 1.120 -1.231
H -2.643 0.945 -0.018
H -0.136 -1.481 0.005
H 1.457 0.170 1.791
H 0.475 -1.051 2.250
H 0.561 0.087 -1.738
H 1.973 -0.660 -0.956

14
CO[C@H](N)CBr conformer 3, 0.3 kJ/mol
C -1.949 -0.676 -0.047
O -1.007 0.359 -0.276
C 0.322 -0.069 -0.127
N 0.592 -0.402 1.251
C 1.132 1.081 -0.704
Br 3.026 0.664 -0.683
H -2.933 -0.232 -0.165
H -1.823 -1.476 -0.781
H -1.842 -1.087 0.955
H 0.503 -0.973 -0.721
H 1.479 -0.878 1.334
H 0.636 0.439 1.813
H 0.999 1.981 -0.111
H 0.865 1.268 -1.738

14
CO[C@H](N)CBr conformer 4, 2.5 kJ/mol
C -0.218 -1.411 1.301
O -0.271 -0.051 0.933
C -0.027 0.162 -0.441
N 1.358 0.064 -0.830
C -0.502 1.563 -0.758
Br -2.416 1.740 -0.531
H 0.770 -1.844 1.119
H -0.968 -1.992 0.757
H -0.429 -1.463 2.364
H -0.593 -0.565 -1.031
H 1.935 0.600 -0.194
H 1.682 -0.892 -0.813
H -0.282 1.809 -1.790
H -0.039 2.281 -0.087

## O=C(O)CCC[C@H]1CO1

conformer	shape	ΔE (kJ/mol)
1	O1-C2-O3-H10 -1°; O1-C2-C4-C5 9°; C2-C4-C5-C6 67°; C4-C5-C6-C7 61°; C5-C6-C7-C8 -149°	0.0
2	O1-C2-O3-H10 -175°; O1-C2-C4-C5 88°; C2-C4-C5-C6 61°; C4-C5-C6-C7 61°; C5-C6-C7-C8 -146°; hydrogen bond O3-H···O9 1.82 Å	0.5
3	O1-C2-O3-H10 2°; O1-C2-C4-C5 -19°; C2-C4-C5-C6 -82°; C4-C5-C6-C7 59°; C5-C6-C7-C8 -148°	0.9
4	O1-C2-O3-H10 1°; O1-C2-C4-C5 10°; C2-C4-C5-C6 68°; C4-C5-C6-C7 179°; C5-C6-C7-C8 -143°	1.1
5	O1-C2-O3-H10 1°; O1-C2-C4-C5 13°; C2-C4-C5-C6 70°; C4-C5-C6-C7 -179°; C5-C6-C7-C8 93°	3.2

19
O=C(O)CCC[C@H]1CO1 conformer 1, 0.0 kJ/mol
O 0.136 0.492 -2.495
C 0.329 1.314 -1.636
O 1.296 2.248 -1.735
C -0.455 1.463 -0.362
C -1.431 0.319 -0.130
C -0.752 -1.022 0.141
C 0.103 -1.005 1.372
C 1.304 -1.828 1.485
O 1.408 -0.423 1.235
H 1.744 2.084 -2.574
H -0.983 2.416 -0.429
H 0.260 1.562 0.454
H -2.070 0.577 0.717
H -2.078 0.219 -1.001
H -0.138 -1.307 -0.714
H -1.517 -1.792 0.266
H -0.393 -0.718 2.295
H 1.586 -2.457 0.651
H 1.652 -2.142 2.460

19
O=C(O)CCC[C@H]1CO1 conformer 2, 0.5 kJ/mol
O -0.408 2.027 -2.531
C -0.713 1.372 -1.572
O -1.041 1.964 -0.410
C -0.712 -0.144 -1.574
C 0.661 -0.702 -1.182
C 1.122 -0.314 0.222
C 0.203 -0.804 1.300
C -0.026 -0.035 2.521
O -1.024 -0.061 1.486
H -1.185 1.292 0.279
H -0.947 -0.457 -2.588
H -1.484 -0.527 -0.907
H 0.625 -1.790 -1.261
H 1.399 -0.355 -1.906
H 1.221 0.770 0.306
H 2.112 -0.738 0.404
H 0.041 -1.876 1.346
H 0.478 0.916 2.637
H -0.322 -0.537 3.431

19
O=C(O)CCC[C@H]1CO1 conformer 3, 0.9 kJ/mol
O 0.884 -2.127 -0.049
C -0.132 -1.817 -0.616
O -1.250 -2.563 -0.558
C -0.309 -0.619 -1.510
C 0.760 0.448 -1.305
C 0.483 1.371 -0.119
C 0.373 0.655 1.194
C -0.510 1.142 2.250
O -0.889 0.018 1.450
H -1.046 -3.305 0.025
H -1.313 -0.225 -1.360
H -0.271 -1.005 -2.531
H 0.825 1.057 -2.206
H 1.725 -0.043 -1.177
H -0.449 1.916 -0.286
H 1.284 2.110 -0.046
H 1.220 0.043 1.481
H -1.093 2.038 2.078
H -0.292 0.907 3.284

19
O=C(O)CCC[C@H]1CO1 conformer 4, 1.1 kJ/mol
O 2.069 1.736 0.223
C 1.675 1.670 -0.913
O 1.846 2.676 -1.796
C 0.975 0.498 -1.542
C 0.564 -0.565 -0.538
C -0.540 -0.098 0.404
C -0.933 -1.183 1.360
C -2.315 -1.382 1.783
O -1.720 -2.245 0.808
H 2.322 3.372 -1.326
H 0.119 0.877 -2.103
H 1.664 0.090 -2.285
H 0.217 -1.446 -1.078
H 1.437 -0.862 0.045
H -0.201 0.770 0.972
H -1.421 0.196 -0.171
H -0.149 -1.533 2.024
H -3.081 -0.721 1.396
H -2.527 -1.849 2.736

## CN(c1ccccc1)c1ccc2c(C(C)(C)C)cccc2c1

conformer	shape	ΔE (kJ/mol)
1	C1-N2-C3-C4 -67°; C1-N2-C9-C10 172°; C12-C13-C14-C15 -63°	0.0
2	C1-N2-C3-C4 -5°; C1-N2-C9-C10 -66°; C12-C13-C14-C15 -180°	3.3
3	C1-N2-C3-C4 -174°; C1-N2-C9-C10 -110°; C12-C13-C14-C15 -180°	3.8
4	C1-N2-C3-C4 -112°; C1-N2-C9-C10 4°; C12-C13-C14-C15 -179°	6.5